A relaxed molecule: calculated positions (Å); atoms in the order of the SMILES, hydrogens last

atom  x (Å)   y (Å)   z (Å)
N1    0.377   -1.284  2.736
C2    -0.322  -0.953  1.494
C3    0.621   -1.102  0.307
Si4   -0.186  -0.810  -1.347
C5    -0.936  0.928   -1.417
C6    0.062   1.954   -1.010
O7    0.289   2.303   0.121
O8    0.758   2.437   -2.063
H9    -0.248  -1.186  3.525
H10   1.129   -0.621  2.885
H11   -1.156  -1.651  1.391
H12   -0.740  0.059   1.495
H13   1.452   -0.397  0.414
H14   1.058   -2.104  0.319
H15   -1.295  -1.759  -1.574
H16   0.799   -0.947  -2.439
H17   -1.296  1.119   -2.426
H18   -1.768  0.963   -0.716
H19   1.404   3.053   -1.695

Bonds of each atom but hydrogen, with their lengths:
N1: C2 1.463, H9 1.011, H10 1.014
C2: N1 1.463, C3 1.523, H11 1.092, H12 1.095
C3: C2 1.523, Si4 1.863, H13 1.095, H14 1.093
Si4: C3 1.863, C5 1.894, H15 1.477, H16 1.477
C5: Si4 1.894, C6 1.488, H17 1.088, H18 1.089
C6: C5 1.488, O7 1.205, O8 1.351
O7: C6 1.205
O8: C6 1.351, H19 0.966

Double bond: C6=O7

SMILES: NCC[SiH2]CC(=O)O